Calculated isomers (isolated molecules, 298.15 K, ±0.014 eV)

**C9H16N2O2**

isomer,enthalpy above the lowest of these (eV)
CC(=O)N[C@@H]1CC[C@H](NC(C)=O)C1,0.000
CC(=O)N[C@@H]1CC[C@@H](NC(C)=O)C1,0.165

**C6H8N2S**

isomer,enthalpy above the lowest of these (eV)
CCc1nccc(S)n1,0.000
CCc1cnc(S)nc1,0.148
CCc1ncc(S)cn1,0.214
CSc1cnc(C)nc1,0.249